Computed torsional energies (gas phase, the rest relaxed at each angle, atoms numbered as in the SMILES, hydrogens last, ±0.4 kJ/mol)

N#Cc1ccc(C2=CCCS2(=O)=O)cc1

C5-C6-C7-C8 angle (degrees): relative energy (kJ/mol)
- -120: 3
- -60: 3
- 0: 2
- 60: 3
- 120: 3
- 180: 2

CC(=O)[C@@H](O)Br

C1-C2-C4-O5 angle (degrees): relative energy (kJ/mol)
- -120: 36
- -60: 23
- 0: 28
- 60: 32
- 120: 18
- 180: 1

C#CCc1cc[nH]c(=O)c1

C2-C3-C4-C5 angle (degrees): relative energy (kJ/mol)
- -120: 7
- -60: 1
- 0: 4
- 60: 1
- 120: 7
- 180: 0

C#CC/C=C/N

- -120: 2
- -60: 10
- 0: 0
- 60: 10
- 120: 2
- 180: 11